Conformers (computed, gas phase, atoms numbered as in the SMILES, hydrogens last, from a machine-learned potential, ±0.1 kcal/mol)

CC#CCC(=C=O)CO

conformer,shape,energy above the lowest (kcal/mol)
1,C3-C4-C5-C6 119°; C4-C5-C8-O9 78°; C5-C8-O9-H17 -49°,0.00
2,C3-C4-C5-C6 -115°; C4-C5-C8-O9 65°; C5-C8-O9-H17 61°,0.27
3,C3-C4-C5-C6 -115°; C4-C5-C8-O9 65°; C5-C8-O9-H17 61°,0.28
4,C3-C4-C5-C6 121°; C4-C5-C8-O9 -66°; C5-C8-O9-H17 162°,1.30
5,C3-C4-C5-C6 96°; C4-C5-C8-O9 55°; C5-C8-O9-H17 37°,1.45

C=C[C@@H](CC(C)=O)N/C=C/N(C)C

conformer,shape,energy above the lowest (kcal/mol)
1,C1-C2-C3-C4 109°; C2-C3-C4-C5 177°; C3-C4-C5-C6 52°; C2-C3-N8-C9 63°; C3-N8-C9-C10 16°,0.00
2,C1-C2-C3-C4 107°; C2-C3-C4-C5 -80°; C3-C4-C5-C6 157°; C2-C3-N8-C9 160°; C3-N8-C9-C10 9°,0.06
3,C1-C2-C3-C4 121°; C2-C3-C4-C5 176°; C3-C4-C5-C6 51°; C2-C3-N8-C9 58°; C3-N8-C9-C10 -133°,0.45
4,C1-C2-C3-C4 123°; C2-C3-C4-C5 69°; C3-C4-C5-C6 102°; C2-C3-N8-C9 157°; C3-N8-C9-C10 7°,0.71
5,C1-C2-C3-C4 13°; C2-C3-C4-C5 -176°; C3-C4-C5-C6 -164°; C2-C3-N8-C9 -74°; C3-N8-C9-C10 21°,0.75

C=C[C@@H](CC(C)=O)N/C=C\N(C)C

conformer,shape,energy above the lowest (kcal/mol)
1,C1-C2-C3-C4 112°; C2-C3-C4-C5 -175°; C3-C4-C5-C6 -174°; C2-C3-N8-C9 57°; C3-N8-C9-C10 150°,0.00
2,C1-C2-C3-C4 120°; C2-C3-C4-C5 176°; C3-C4-C5-C6 53°; C2-C3-N8-C9 61°; C3-N8-C9-C10 -151°,0.26
3,C1-C2-C3-C4 118°; C2-C3-C4-C5 -180°; C3-C4-C5-C6 57°; C2-C3-N8-C9 72°; C3-N8-C9-C10 147°,0.88
4,C1-C2-C3-C4 -107°; C2-C3-C4-C5 -65°; C3-C4-C5-C6 167°; C2-C3-N8-C9 74°; C3-N8-C9-C10 152°,1.00
5,C1-C2-C3-C4 101°; C2-C3-C4-C5 -65°; C3-C4-C5-C6 118°; C2-C3-N8-C9 -71°; C3-N8-C9-C10 -149°,2.78